Relaxed molecules, computed positions (Å). Atoms in the order of the SMILES, hydrogens last

atom x y z
C1 1.899 -1.708 0.038
C2 0.397 -1.471 -0.116
C3 -0.118 -2.297 -1.293
C4 0.077 0.021 -0.297
C5 -1.402 0.321 -0.534
C6 -1.623 1.793 -0.861
C7 -0.873 2.702 0.060
C8 0.128 2.295 0.841
C9 0.635 0.887 0.841
N10 0.327 0.276 2.198
O11 1.279 -0.005 2.913
O12 -0.843 0.106 2.498
H13 2.431 -1.333 -0.839
H14 2.105 -2.774 0.117
H15 2.313 -1.229 0.923
H16 -0.108 -1.821 0.789
H17 -1.204 -2.299 -1.359
H18 0.207 -3.332 -1.192
H19 0.281 -1.913 -2.234
H20 0.632 0.361 -1.182
H21 -1.774 -0.283 -1.358
H22 -1.969 0.051 0.358
H23 -1.310 1.999 -1.891
H24 -2.686 2.032 -0.819
H25 -1.156 3.747 0.079
H26 0.632 2.992 1.498
H27 1.722 0.884 0.821

Bonds of each atom but hydrogen, with their lengths:
C1: C2 1.528, H13 1.092, H14 1.089, H15 1.088
C2: C1 1.528, C3 1.527, C4 1.537, H16 1.094
C3: C2 1.527, H17 1.088, H18 1.090, H19 1.092
C4: C2 1.537, C5 1.528, C9 1.535, H20 1.099
C5: C4 1.528, C6 1.524, H21 1.087, H22 1.091
C6: C5 1.524, C7 1.496, H23 1.096, H24 1.090
C7: C6 1.496, C8 1.333, H25 1.083
C8: C7 1.333, C9 1.497, H26 1.082
C9: C4 1.535, C8 1.497, N10 1.520, H27 1.087
N10: C9 1.520, O11 1.223, O12 1.220
O11: N10 1.223
O12: N10 1.220

Double bonds: C7=C8, N10=O11

SMILES: CC(C)[C@H]1CCC=C[C@H]1[N+](=O)[O-]

---

atom x y z
C1 -0.542 -0.958 1.788
O2 -0.457 0.116 0.876
O3 0.854 -0.050 0.248
C4 0.811 0.855 -0.825
C5 -0.199 0.434 -1.870
O6 -0.578 1.167 -2.747
H7 -0.501 -1.914 1.268
H8 0.256 -0.898 2.529
H9 -1.508 -0.835 2.271
H10 1.810 0.821 -1.264
H11 0.602 1.872 -0.488
H12 -0.545 -0.610 -1.785

Bonds of each atom but hydrogen, with their lengths:
C1: O2 1.412, H7 1.089, H8 1.091, H9 1.087
O2: C1 1.412, O3 1.463
O3: O2 1.463, C4 1.404
C4: O3 1.404, C5 1.513, H10 1.092, H11 1.092
C5: C4 1.513, O6 1.204, H12 1.103
O6: C5 1.204

Double bond: C5=O6

SMILES: COOCC=O

---

atom x y z
C1 -1.459 -1.913 1.412
S2 -0.305 -2.091 0.095
O3 -0.716 -1.252 -0.993
O4 -0.018 -3.478 -0.104
C5 1.215 -1.358 0.751
N6 1.466 -0.125 0.739
C7 0.523 0.859 0.344
O8 -0.351 1.208 1.091
C9 0.845 1.468 -0.996
C10 0.027 2.696 -1.312
F11 -1.275 2.438 -1.370
F12 0.220 3.666 -0.417
F13 0.394 3.180 -2.507
H14 -1.086 -2.450 2.280
H15 -2.381 -2.366 1.054
H16 -1.591 -0.852 1.612
H17 1.939 -2.081 1.117
H18 0.653 0.718 -1.764
H19 1.899 1.736 -1.032

Bonds of each atom but hydrogen, with their lengths:
C1: S2 1.760, H14 1.087, H15 1.088, H16 1.088
S2: C1 1.760, O3 1.434, O4 1.430, C5 1.811
O3: S2 1.434
O4: S2 1.430
C5: S2 1.811, N6 1.258, H17 1.087
N6: C5 1.258, C7 1.419
C7: N6 1.419, O8 1.202, C9 1.507
O8: C7 1.202
C9: C7 1.507, C10 1.509, H18 1.090, H19 1.088
C10: C9 1.509, F11 1.329, F12 1.334, F13 1.341
F11: C10 1.329
F12: C10 1.334
F13: C10 1.341

Double bonds: S2=O3, S2=O4, C5=N6, C7=O8

SMILES: CS(=O)(=O)/C=N\C(=O)CC(F)(F)F

---

atom x y z
C1 -0.264 1.898 0.785
O2 -0.698 1.467 -0.493
C3 -0.784 0.067 -0.586
C4 0.567 -0.589 -0.604
O5 1.128 -0.980 0.689
C6 0.740 -1.971 -0.188
F7 -0.352 -2.684 0.186
H8 0.757 1.579 0.996
H9 -0.311 2.982 0.782
H10 -0.920 1.507 1.568
H11 -1.287 -0.146 -1.529
H12 -1.378 -0.349 0.232
H13 1.295 -0.149 -1.275
H14 1.510 -2.632 -0.563

Bonds of each atom but hydrogen, with their lengths:
C1: O2 1.417, H8 1.090, H9 1.085, H10 1.094
O2: C1 1.417, C3 1.406
C3: O2 1.406, C4 1.502, H11 1.090, H12 1.093
C4: C3 1.502, O5 1.463, C6 1.454, H13 1.083
O5: C4 1.463, C6 1.379
C6: C4 1.454, O5 1.379, F7 1.357, H14 1.082
F7: C6 1.357

SMILES: COC[C@H]1O[C@H]1F

---

atom x y z
C1 -0.684 -1.344 1.200
N2 -1.153 -0.278 0.318
C3 -1.998 0.653 1.056
C4 -0.111 0.394 -0.412
C5 1.178 0.748 0.344
O6 1.291 1.106 1.487
N7 2.223 0.623 -0.563
C8 1.856 0.118 -1.797
O9 2.570 0.007 -2.756
C10 0.390 -0.310 -1.677
F11 0.390 -1.683 -1.539
H12 -1.551 -1.903 1.548
H13 -0.040 -2.026 0.656
H14 -0.147 -0.955 2.072
H15 -2.830 0.097 1.485
H16 -1.463 1.162 1.865
H17 -2.405 1.399 0.374
H18 -0.504 1.360 -0.745
H19 3.167 0.900 -0.348
H20 -0.178 -0.065 -2.571

Bonds of each atom but hydrogen, with their lengths:
C1: N2 1.461, H12 1.089, H13 1.084, H14 1.095
N2: C1 1.461, C3 1.458, C4 1.439
C3: N2 1.458, H15 1.089, H16 1.095, H17 1.090
C4: N2 1.439, C5 1.536, C10 1.532, H18 1.095
C5: C4 1.536, O6 1.203, N7 1.389
O6: C5 1.203
N7: C5 1.389, C8 1.383, H19 1.007
C8: N7 1.383, O9 1.201, C10 1.532
O9: C8 1.201
C10: C4 1.532, C8 1.532, F11 1.380, H20 1.087
F11: C10 1.380

Double bonds: C5=O6, C8=O9

SMILES: CN(C)[C@H]1C(=O)NC(=O)[C@H]1F

---

atom x y z
F1 -1.303 -2.341 1.927
C2 -0.696 -2.205 0.685
C3 -0.642 -0.752 0.280
C4 -0.070 -0.629 -1.130
C5 0.010 0.829 -1.567
C6 0.789 1.686 -0.581
Cl7 2.537 1.239 -0.639
C8 0.266 1.529 0.838
C9 0.181 0.071 1.267
H10 -1.275 -2.795 -0.027
H11 0.309 -2.624 0.765
H12 -1.669 -0.370 0.274
H13 -0.684 -1.188 -1.838
H14 0.932 -1.067 -1.155
H15 0.454 0.913 -2.559
H16 -1.000 1.246 -1.624
H17 0.769 2.729 -0.884
H18 -0.735 1.974 0.858
H19 0.888 2.102 1.525
H20 1.189 -0.349 1.324
H21 -0.253 0.002 2.263

Bonds of each atom but hydrogen, with their lengths:
F1: C2 1.389
C2: F1 1.389, C3 1.509, H10 1.091, H11 1.092
C3: C2 1.509, C4 1.527, C9 1.526, H12 1.096
C4: C3 1.527, C5 1.524, H13 1.091, H14 1.094
C5: C4 1.524, C6 1.521, H15 1.090, H16 1.094
C6: C5 1.521, Cl7 1.805, C8 1.520, H17 1.086
Cl7: C6 1.805
C8: C6 1.520, C9 1.522, H18 1.096, H19 1.090
C9: C3 1.526, C8 1.522, H20 1.093, H21 1.089

SMILES: FC[C@@H]1CC[C@H](Cl)CC1

---

atom x y z
C1 -2.850 1.908 -0.148
C2 -2.798 0.453 -0.480
C3 -1.736 -0.331 -0.343
O4 -0.549 0.174 0.175
P5 0.808 -0.607 -0.042
O6 0.681 -2.056 -0.134
O7 1.703 -0.073 1.132
C8 1.529 -0.657 2.431
O9 1.414 0.123 -1.288
C10 2.614 -0.412 -1.868
H11 -3.140 2.491 -1.021
H12 -3.592 2.100 0.628
H13 -1.885 2.265 0.201
H14 -3.689 -0.026 -0.862
H15 -1.710 -1.384 -0.582
H16 1.558 -1.742 2.360
H17 2.347 -0.295 3.042
H18 0.580 -0.336 2.855
H19 2.510 -1.482 -2.020
H20 2.745 0.094 -2.817
H21 3.460 -0.205 -1.217

Bonds of each atom but hydrogen, with their lengths:
C1: C2 1.493, H11 1.089, H12 1.091, H13 1.086
C2: C1 1.493, C3 1.327, H14 1.081
C3: C2 1.327, O4 1.390, H15 1.080
O4: C3 1.390, P5 1.581
P5: O4 1.581, O6 1.457, O7 1.570, O9 1.566
O6: P5 1.457
O7: P5 1.570, C8 1.435
C8: O7 1.435, H16 1.088, H17 1.083, H18 1.088
O9: P5 1.566, C10 1.436
C10: O9 1.436, H19 1.086, H20 1.083, H21 1.087

Double bonds: C2=C3, P5=O6

SMILES: C/C=C\OP(=O)(OC)OC

---

atom x y z
F1 -4.516 -2.927 -0.005
C2 -3.835 -2.434 -1.045
F3 -4.676 -1.661 -1.742
F4 -3.527 -3.477 -1.833
C5 -2.611 -1.685 -0.613
C6 -2.118 -0.649 -1.400
C7 -0.956 0.008 -1.022
C8 -0.270 -0.353 0.141
C9 0.992 0.361 0.548
C10 2.132 0.097 -0.441
C11 3.325 0.966 -0.167
C12 3.286 2.039 0.626
C13 2.033 2.518 1.299
C14 0.789 1.870 0.702
C15 -0.782 -1.392 0.916
C16 -1.943 -2.060 0.546
H17 -2.643 -0.356 -2.297
H18 -0.585 0.815 -1.639
H19 1.299 -0.033 1.522
H20 1.776 0.269 -1.462
H21 2.419 -0.955 -0.398
H22 4.259 0.690 -0.641
H23 4.193 2.606 0.795
H24 1.966 3.605 1.215
H25 2.089 2.303 2.370
H26 -0.084 2.071 1.324
H27 0.592 2.305 -0.281
H28 -0.267 -1.681 1.822
H29 -2.331 -2.861 1.159

Bonds of each atom but hydrogen, with their lengths:
F1: C2 1.337
C2: F1 1.337, F3 1.338, F4 1.343, C5 1.499
F3: C2 1.338
F4: C2 1.343
C5: C2 1.499, C6 1.391, C16 1.389
C6: C5 1.391, C7 1.387, H17 1.080
C7: C6 1.387, C8 1.398, H18 1.081
C8: C7 1.398, C9 1.506, C15 1.394
C9: C8 1.506, C10 1.532, C14 1.530, H19 1.095
C10: C9 1.532, C11 1.501, H20 1.095, H21 1.091
C11: C10 1.501, C12 1.335, H22 1.083
C12: C11 1.335, C13 1.501, H23 1.083
C13: C12 1.501, C14 1.524, H24 1.092, H25 1.094
C14: C9 1.530, C13 1.524, H26 1.091, H27 1.093
C15: C8 1.394, C16 1.390, H28 1.081
C16: C5 1.389, C15 1.390, H29 1.081

Double bond: C11=C12
Aromatic bonds: C5:C6, C5:C16, C6:C7, C7:C8, C8:C15, C15:C16

SMILES: FC(F)(F)c1ccc([C@H]2CC=CCC2)cc1